Computed geometry (gas phase, Å, at the energy minimum)

27
C9H12BNO4
H 1.1744 0.8775 -3.8625
H 2.5526 -1.1510 -3.5278
H -1.0127 3.7426 -0.2911
C -0.4370 2.2030 0.5884
O -1.4176 2.9170 0.0035
H 1.0222 0.6220 1.6644
H 2.0641 -2.6661 -1.6314
C -1.4323 0.0019 -0.0952
H -1.8027 1.0641 1.7232
N 0.1091 0.2455 1.8568
C 0.4361 -1.4784 -0.9004
C -0.9368 0.8673 1.0879
C -0.3435 -0.3341 -1.0733
O 0.8951 -1.3974 3.5085
C -0.0645 0.5066 -2.1515
C 1.7469 -0.9232 -2.8444
H -1.4297 -1.9320 3.6243
C 0.9732 0.2167 -3.0309
H 1.7660 -1.0378 3.3460
H -2.2444 0.5316 -0.5930
C 1.4733 -1.7728 -1.7781
H -1.8419 -0.9076 0.3422
H -0.6702 1.3906 -2.3068
O 0.6952 2.5994 0.6763
H 0.2214 -2.1449 -0.0753
B -0.1051 -0.7966 2.7807
O -1.3909 -1.2440 2.9594
SMILES: O=C(O)[C@@H](Cc1ccccc1)NB(O)O